## Geometry and vibrations, computed (gas phase, Å, at the energy minimum)

### CC(C)(C)c1ccnc(-c2ccc(C#N)cc2)n1, C15H15N3

Harmonic vibrations (cm^-1): 28, 33, 61, 76, 116, 142, 148, 226, 229, 249, 253, 280, 310, 322, 323, 339, 382, 408, 410, 422, 487, 509, 544, 548, 555, 559, 654, 690, 700, 753, 764, 817, 820, 857, 862, 882, 888, 952, 958, 966, 993, 1005, 1009, 1009, 1039, 1050, 1052, 1100, 1123, 1136, 1192, 1195, 1217, 1218, 1247, 1270, 1309, 1319, 1328, 1350, 1394, 1396, 1417, 1428, 1438, 1474, 1484, 1496, 1498, 1507, 1513, 1531, 1547, 1598, 1605, 1629, 1659, 2279, 3030, 3032, 3035, 3105, 3108, 3109, 3114, 3130, 3133, 3175, 3205, 3206, 3224, 3227, 3234
Zero-point energy: 704 kJ/mol
Entropy at 298.15 K (vibrations below 60 cm^-1 counted as 60): 531.8 J/(mol K)
Rotational constants (GHz): 1.065, 0.196, 0.172

33
CC(C)(C)c1ccnc(-c2ccc(C#N)cc2)n1
H 0.93 -1.93 -0.04
C -1.13 -1.71 0.49
H 3.41 2.27 0.13
C 0.03 -3.83 0.40
C -2.23 1.73 0.43
H 2.30 4.14 -1.06
C -1.12 -0.23 0.33
C 1.78 1.64 -1.96
H 1.05 1.89 -2.73
H 1.06 4.25 0.19
H -3.19 -1.78 1.05
C 0.06 1.66 -0.19
C -1.16 -5.90 0.93
C -2.30 -2.37 0.87
H -3.22 -4.26 1.32
H 0.59 4.08 -1.51
H -3.16 2.26 0.63
N -1.17 -7.06 1.05
C 2.44 1.88 0.43
H 1.83 0.55 -1.89
C 1.32 3.77 -0.75
C -1.15 -4.48 0.79
H 2.19 2.31 1.40
H 2.75 2.02 -2.28
H 2.51 0.80 0.54
C 1.39 2.25 -0.62
N -2.27 0.41 0.58
N 0.03 0.33 -0.04
C 0.03 -2.45 0.26
C -2.31 -3.74 1.02
H -1.10 3.49 -0.06
H 0.92 -4.41 0.22
C -1.09 2.42 0.05

### CC(C)(C)c1ccnc(C(F)F)n1, C9H12F2N2

Harmonic vibrations (cm^-1): 27, 43, 103, 124, 136, 230, 244, 279, 292, 319, 320, 333, 344, 375, 382, 479, 493, 543, 578, 700, 718, 733, 830, 844, 872, 952, 958, 968, 971, 1011, 1012, 1052, 1054, 1112, 1124, 1155, 1192, 1213, 1246, 1274, 1278, 1329, 1391, 1396, 1399, 1406, 1429, 1453, 1485, 1493, 1497, 1501, 1508, 1514, 1533, 1599, 1631, 3029, 3032, 3035, 3104, 3107, 3108, 3115, 3130, 3134, 3137, 3183, 3230
Zero-point energy: 531 kJ/mol
Entropy at 298.15 K (vibrations below 60 cm^-1 counted as 60): 460.5 J/(mol K)
Rotational constants (GHz): 1.290, 0.538, 0.447

25
CC(C)(C)c1ccnc(C(F)F)n1
H -1.85 0.17 -1.45
H 0.33 -2.82 -0.78
C 1.71 -0.52 0.17
C -1.74 -0.79 1.12
H -2.61 -1.45 1.06
C 0.70 3.50 -0.03
C -0.79 -1.10 -0.04
F -0.15 3.82 0.97
H -2.38 -1.52 -1.44
H -0.86 -1.08 -2.22
H 1.58 4.13 0.03
H 0.16 -2.76 0.99
C 1.06 2.03 0.04
H -2.08 0.24 1.07
H 3.72 0.23 0.33
H 2.00 -1.56 0.22
N 0.06 1.17 -0.03
C 2.67 0.47 0.23
C -0.34 -2.55 0.04
F 0.06 3.75 -1.20
C 0.38 -0.13 0.04
C -1.52 -0.86 -1.37
H -1.25 -0.95 2.08
H -1.21 -3.20 -0.02
N 2.36 1.77 0.17

### CC(C)(C)c1ccnc(C(N)=O)n1, C9H13N3O

Harmonic vibrations (cm^-1): 35, 43, 113, 136, 151, 232, 255, 264, 278, 310, 313, 321, 329, 382, 393, 421, 463, 520, 554, 582, 635, 661, 705, 777, 817, 835, 874, 903, 952, 961, 969, 1009, 1011, 1051, 1054, 1098, 1137, 1189, 1217, 1238, 1246, 1276, 1327, 1364, 1396, 1399, 1428, 1450, 1470, 1484, 1498, 1498, 1508, 1514, 1533, 1593, 1599, 1630, 1784, 3029, 3031, 3034, 3103, 3106, 3106, 3114, 3134, 3136, 3178, 3231, 3605, 3752
Zero-point energy: 567 kJ/mol
Entropy at 298.15 K (vibrations below 60 cm^-1 counted as 60): 463.5 J/(mol K)
Rotational constants (GHz): 1.507, 0.531, 0.429

26
CC(C)(C)c1ccnc(C(N)=O)n1
H 1.59 -1.71 -2.10
C 1.67 1.91 -0.06
H -1.95 -1.12 -1.00
H -2.06 4.40 2.11
N -1.34 3.86 1.67
C -0.44 1.84 0.72
C -1.61 2.56 1.38
C 1.32 -2.20 -1.16
H -1.33 -2.64 -1.68
H 0.61 -2.25 1.49
H 2.42 0.07 -0.89
H 2.19 -2.19 -0.51
H 2.58 2.47 -0.23
O -2.66 2.01 1.61
C 1.58 0.57 -0.43
C 0.38 -0.08 -0.17
C -1.09 -1.60 -1.46
N -0.64 0.57 0.41
H -0.44 4.24 1.45
H -0.86 -1.09 -2.40
H -1.09 -1.81 1.27
N 0.67 2.56 0.52
C 0.12 -1.54 -0.51
H -0.47 -3.31 0.57
C -0.23 -2.27 0.79
H 1.08 -3.24 -1.39

### CC(C)(C)c1ccnc(C2CC2)n1, C11H16N2

Harmonic vibrations (cm^-1): 32, 70, 111, 122, 148, 228, 236, 276, 293, 319, 320, 334, 336, 384, 414, 472, 485, 543, 605, 704, 711, 789, 816, 822, 842, 854, 890, 925, 951, 954, 959, 966, 1007, 1008, 1050, 1052, 1056, 1087, 1094, 1133, 1137, 1195, 1211, 1212, 1222, 1247, 1259, 1274, 1328, 1393, 1393, 1398, 1426, 1452, 1459, 1484, 1485, 1496, 1497, 1506, 1509, 1512, 1531, 1605, 1621, 3030, 3031, 3035, 3104, 3106, 3109, 3112, 3130, 3133, 3150, 3152, 3169, 3211, 3231, 3241, 3254
Zero-point energy: 661 kJ/mol
Entropy at 298.15 K (vibrations below 60 cm^-1 counted as 60): 459.6 J/(mol K)
Rotational constants (GHz): 1.282, 0.597, 0.463

29
CC(C)(C)c1ccnc(C2CC2)n1
H -0.52 2.68 -2.17
H 1.04 -2.50 1.32
H 2.27 2.30 -0.95
C 1.47 -0.13 -1.88
C 0.59 1.00 -1.35
H -0.49 1.25 -3.22
H 0.49 -3.56 2.71
H 2.31 0.28 -2.44
H -2.22 1.18 -1.69
H 1.85 -0.74 -1.06
H 0.90 -0.78 -2.55
C 1.42 1.88 -0.41
H 1.03 -0.51 2.79
H -1.57 -2.17 2.93
C 0.50 -1.38 3.14
C -0.75 -1.75 2.37
H -3.88 0.07 -0.21
H 1.79 1.30 0.43
H 0.94 2.26 -3.05
C -0.55 0.40 -0.55
H 0.48 -1.53 4.21
C -1.89 0.58 -0.85
C 0.09 1.85 -2.51
C -1.16 -0.92 1.23
N -2.47 -0.79 1.02
H 0.83 2.71 -0.02
C 0.51 -2.58 2.26
C -2.82 -0.04 -0.03
N -0.19 -0.36 0.50

### CC(C)(C)c1ccnc(S)n1, C8H12N2S

Harmonic vibrations (cm^-1): 40, 114, 156, 162, 230, 269, 287, 307, 320, 321, 327, 354, 382, 435, 448, 498, 542, 679, 700, 805, 806, 851, 887, 935, 952, 959, 967, 1002, 1004, 1051, 1053, 1129, 1189, 1206, 1245, 1246, 1272, 1330, 1380, 1395, 1401, 1427, 1460, 1484, 1497, 1498, 1507, 1513, 1532, 1592, 1614, 2721, 3030, 3032, 3036, 3105, 3107, 3109, 3114, 3133, 3136, 3177, 3235
Zero-point energy: 495 kJ/mol
Entropy at 298.15 K (vibrations below 60 cm^-1 counted as 60): 429.5 J/(mol K)
Rotational constants (GHz): 1.729, 0.639, 0.519

23
CC(C)(C)c1ccnc(S)n1
C -0.72 -0.84 0.10
C 0.31 0.24 -0.14
N 2.10 2.32 -0.40
H 2.13 4.19 1.24
H -0.52 -0.69 2.25
H -2.18 0.58 0.83
H 0.32 -2.43 -0.97
H -0.85 -1.55 -1.96
H 0.52 -1.92 1.52
C 2.09 1.32 -1.28
C 1.20 2.21 0.58
H -1.22 -2.22 1.69
C -0.66 -1.94 -0.96
H -2.32 0.24 -0.90
H -2.87 -0.96 0.28
C 1.21 0.25 -1.20
C -2.11 -0.20 0.08
S 1.14 3.48 1.79
C -0.47 -1.46 1.48
H -1.41 -2.69 -0.75
H 1.23 -0.54 -1.94
H 2.81 1.38 -2.08
N 0.31 1.24 0.75